# Vibrations, calculated (gas phase, harmonic)

## C=C(C)/C=C\OCc1ccccc1, C12H14O

Frequencies (harmonic, cm-1): 11, 19, 41, 78, 134, 182, 220, 229, 312, 317, 342, 409, 421, 447, 477, 566, 610, 627, 707, 709, 746, 768, 794, 810, 824, 863, 891, 924, 938, 962, 991, 1006, 1009, 1018, 1034, 1049, 1069, 1070, 1107, 1135, 1174, 1197, 1237, 1266, 1305, 1332, 1336, 1358, 1400, 1412, 1438, 1461, 1486, 1489, 1500, 1508, 1533, 1635, 1654, 1655, 1706, 3030, 3046, 3104, 3116, 3131, 3146, 3159, 3170, 3182, 3185, 3190, 3199, 3208, 3236
Zero-point energy: 598.4 kJ/mol
Entropy at 298.15 K (vibrations below 60 cm^-1 counted as 60): 466.4 J/(mol K)
Rotational constants (GHz): 2.039, 0.341, 0.331

## C1CC[C@@H]2CCNC[C@@H]2OC1, C9H17NO

Frequencies (harmonic, cm-1): 73, 158, 172, 220, 263, 300, 318, 341, 376, 409, 463, 523, 591, 602, 611, 768, 795, 816, 825, 863, 883, 930, 949, 974, 983, 996, 1009, 1058, 1075, 1098, 1108, 1140, 1152, 1173, 1175, 1202, 1236, 1253, 1268, 1290, 1304, 1324, 1336, 1343, 1360, 1364, 1373, 1386, 1392, 1394, 1407, 1416, 1428, 1480, 1486, 1492, 1498, 1501, 1502, 1511, 1519, 2936, 3008, 3014, 3024, 3030, 3038, 3039, 3043, 3051, 3065, 3076, 3077, 3093, 3103, 3105, 3107, 3505
Zero-point energy: 679.3 kJ/mol
Entropy at 298.15 K (vibrations below 60 cm^-1 counted as 60): 397.4 J/(mol K)
Rotational constants (GHz): 2.045, 0.879, 0.739

## C1CC[C@@H]2CCNC[C@H]2OC1, C9H17NO

Frequencies (harmonic, cm-1): 86, 129, 197, 224, 291, 314, 333, 363, 365, 389, 467, 495, 514, 528, 596, 796, 804, 824, 842, 851, 908, 938, 956, 969, 996, 1018, 1030, 1062, 1099, 1112, 1119, 1141, 1165, 1168, 1182, 1192, 1214, 1257, 1263, 1281, 1298, 1319, 1329, 1336, 1346, 1374, 1375, 1387, 1398, 1405, 1411, 1418, 1428, 1476, 1482, 1486, 1493, 1498, 1504, 1512, 1514, 2929, 2930, 2992, 3013, 3018, 3020, 3027, 3031, 3038, 3063, 3066, 3079, 3082, 3084, 3087, 3099, 3544
Zero-point energy: 678.1 kJ/mol
Entropy at 298.15 K (vibrations below 60 cm^-1 counted as 60): 397.1 J/(mol K)
Rotational constants (GHz): 2.027, 0.858, 0.660

## FC[P@@H]Cc1ccc(F)cc1, C8H9F2P

Frequencies (harmonic, cm-1): 36, 52, 80, 132, 168, 223, 317, 356, 385, 422, 426, 468, 531, 644, 657, 676, 728, 738, 766, 831, 833, 854, 871, 906, 960, 971, 979, 1035, 1038, 1102, 1146, 1178, 1215, 1258, 1266, 1271, 1319, 1337, 1349, 1448, 1473, 1477, 1552, 1642, 1658, 2406, 3059, 3060, 3120, 3124, 3180, 3183, 3215, 3216
Zero-point energy: 396.8 kJ/mol
Entropy at 298.15 K (vibrations below 60 cm^-1 counted as 60): 429.5 J/(mol K)
Rotational constants (GHz): 1.968, 0.502, 0.443